Calculated conformers (gas phase, atoms numbered as in the SMILES, hydrogens last, from a machine-learned potential, ±0.4 kJ/mol):

N#Cc1ccc(CC[C@H](Br)C=O)cc1

conformer: shape | energy above the lowest (kJ/mol)
1: C5-C6-C7-C8 -73°; C6-C7-C8-C9 -57°; C7-C8-C9-Br10 -64°; C8-C9-C11-O12 -4° | 0.0
2: C5-C6-C7-C8 -111°; C6-C7-C8-C9 56°; C7-C8-C9-Br10 -174°; C8-C9-C11-O12 3° | 3.4
3: C5-C6-C7-C8 -74°; C6-C7-C8-C9 -58°; C7-C8-C9-Br10 -63°; C8-C9-C11-O12 -110° | 3.4
4: C5-C6-C7-C8 -87°; C6-C7-C8-C9 176°; C7-C8-C9-Br10 58°; C8-C9-C11-O12 -12° | 4.2
5: C5-C6-C7-C8 -91°; C6-C7-C8-C9 180°; C7-C8-C9-Br10 -66°; C8-C9-C11-O12 -4° | 5.3

N#Cc1ccc(CC[C@H](Br)c2ccco2)cc1

1: C5-C6-C7-C8 -75°; C6-C7-C8-C9 -58°; C7-C8-C9-Br10 -63°; C8-C9-C11-C12 -134° | 0.0
2: C5-C6-C7-C8 -110°; C6-C7-C8-C9 60°; C7-C8-C9-Br10 -178°; C8-C9-C11-C12 -134° | 0.1
3: C5-C6-C7-C8 -93°; C6-C7-C8-C9 -179°; C7-C8-C9-Br10 -176°; C8-C9-C11-C12 -134° | 3.7
4: C5-C6-C7-C8 124°; C6-C7-C8-C9 -63°; C7-C8-C9-Br10 -163°; C8-C9-C11-C12 -128° | 4.4
5: C5-C6-C7-C8 -89°; C6-C7-C8-C9 179°; C7-C8-C9-Br10 -65°; C8-C9-C11-C12 -135° | 5.2

N#Cc1ccc(CC[C@H]([SiH3])Br)cc1

1: C5-C6-C7-C8 78°; C6-C7-C8-C9 58°; C7-C8-C9-Si10 -178° | 0.0
2: C5-C6-C7-C8 -88°; C6-C7-C8-C9 -180°; C7-C8-C9-Si10 -176° | 4.5
3: C5-C6-C7-C8 -64°; C6-C7-C8-C9 -59°; C7-C8-C9-Si10 -67° | 6.6
4: C5-C6-C7-C8 -83°; C6-C7-C8-C9 178°; C7-C8-C9-Si10 54° | 6.6
5: C5-C6-C7-C8 119°; C6-C7-C8-C9 -57°; C7-C8-C9-Si10 73° | 7.0